## Bonds broken and formed, computed (isolated molecules, 298.15 K, bond dissociation enthalpies in kJ/mol, machine-learned potential, ±3 kJ/mol)

O=C(C=CC(O)Cc1ccccc1)C(F)F + ClCl (chlorine) → O=C(Cl)C=CC(O)Cc1ccccc1 + FC(F)Cl; broken C-C in O=C(C=CC(O)Cc1ccccc1)C(F)F 343, Cl-Cl in ClCl (chlorine) 242; formed C-Cl in O=C(Cl)C=CC(O)Cc1ccccc1 352, C-Cl in FC(F)Cl 361; ΔH 585 - 713 = -128 kJ/mol

O=C(C=CC(O)F)CCl + ClCl (chlorine) → Cl (hydrogen chloride) + O=C(C=CC(O)F)C(Cl)Cl; broken H-C in O=C(C=CC(O)F)CCl 373, Cl-Cl in ClCl (chlorine) 242; formed H-Cl in Cl (hydrogen chloride) 431, C-Cl in O=C(C=CC(O)F)C(Cl)Cl 292; ΔH 615 - 723 = -108 kJ/mol

O=C(C=CC(O)Oc1ccccc1)[N+](=O)[O-] + N (ammonia) → NOc1ccccc1 + O=C(C=CCO)[N+](=O)[O-]; broken O-C in O=C(C=CC(O)Oc1ccccc1)[N+](=O)[O-] 198, N-H in N (ammonia) 449; formed O-N in NOc1ccccc1 149, C-H in O=C(C=CCO)[N+](=O)[O-] 311; ΔH 647 - 460 = 187 kJ/mol

O=C(C=CC(O)S)Cc1ccccc1 + N (ammonia) → NC(=O)Cc1ccccc1 + C=CC(O)S; broken C-C in O=C(C=CC(O)S)Cc1ccccc1 409, N-H in N (ammonia) 449; formed C-N in NC(=O)Cc1ccccc1 417, C-H in C=CC(O)S 469; ΔH 858 - 886 = -28 kJ/mol